# Bond strengths, calculated (gas phase, 298.15 K, some bonds left out, ±0.5 kcal/mol)

## COC(=O)N1CCC([N+](=O)[O-])CC1=O

{"bond": "C-N", "radicals_formed": "COC(=O)N1CC[CH]CC1=O + O=[N+][O-]", "bond_dissociation_enthalpy_kcal_per_mol": 58.7}
{"bond": "C-O", "radicals_formed": "[CH3] + [O]C(=O)N1CCC([N+](=O)[O-])CC1=O", "bond_dissociation_enthalpy_kcal_per_mol": 83.1}
{"bond": "C-H", "radicals_formed": "COC(=O)N1CC[C]([N+](=O)[O-])CC1=O + [H]", "bond_dissociation_enthalpy_kcal_per_mol": 92.5}
{"bond": "C-H", "radicals_formed": "COC(=O)N1[CH]CC([N+](=O)[O-])CC1=O + [H]", "bond_dissociation_enthalpy_kcal_per_mol": 94.6}
{"bond": "C-H", "radicals_formed": "COC(=O)N1CCC([N+](=O)[O-])[CH]C1=O + [H]", "bond_dissociation_enthalpy_kcal_per_mol": 94.6}
{"bond": "C-O", "radicals_formed": "C[O] + O=[C]N1CCC([N+](=O)[O-])CC1=O", "bond_dissociation_enthalpy_kcal_per_mol": 96.1}
{"bond": "C-N", "radicals_formed": "CO[C]=O + O=C1CC([N+](=O)[O-])CC[N]1", "bond_dissociation_enthalpy_kcal_per_mol": 97.8}
{"bond": "C-H", "radicals_formed": "COC(=O)N1C[CH]C([N+](=O)[O-])CC1=O + [H]", "bond_dissociation_enthalpy_kcal_per_mol": 99.8}
{"bond": "C-H", "radicals_formed": "[CH2]OC(=O)N1CCC([N+](=O)[O-])CC1=O + [H]", "bond_dissociation_enthalpy_kcal_per_mol": 100.0}

## CC#CC(CS)N=O

{"bond": "C-N", "radicals_formed": "CC#C[CH]CS + [N]=O", "bond_dissociation_enthalpy_kcal_per_mol": 26.0}
{"bond": "C-C", "radicals_formed": "CC#C[CH]N=O + [CH2]S", "bond_dissociation_enthalpy_kcal_per_mol": 50.6}
{"bond": "C-H", "radicals_formed": "CC#C[C](CS)N=O + [H]", "bond_dissociation_enthalpy_kcal_per_mol": 66.4}
{"bond": "S-H", "radicals_formed": "CC#CC(C[S])N=O + [H]", "bond_dissociation_enthalpy_kcal_per_mol": 86.9}
{"bond": "C-H", "radicals_formed": "CC#CC([CH]S)N=O + [H]", "bond_dissociation_enthalpy_kcal_per_mol": 90.4}
{"bond": "C-H", "radicals_formed": "[CH2]C#CC(CS)N=O + [H]", "bond_dissociation_enthalpy_kcal_per_mol": 90.9}
{"bond": "C-C", "radicals_formed": "[C]#CC + O=N[CH]CS", "bond_dissociation_enthalpy_kcal_per_mol": 92.0}
{"bond": "C-C", "radicals_formed": "[CH3] + [C]#CC(CS)N=O", "bond_dissociation_enthalpy_kcal_per_mol": 127.1}

## [N-]=[N+]=NCC=CCCl

{"bond": "C-N", "radicals_formed": "[N]=[N+]=[N-] + [CH2]C=CCCl", "bond_dissociation_enthalpy_kcal_per_mol": 56.9}
{"bond": "C-Cl", "radicals_formed": "[CH2]C=CCN=[N+]=[N-] + [Cl]", "bond_dissociation_enthalpy_kcal_per_mol": 69.4}
{"bond": "C-H", "radicals_formed": "[N-]=[N+]=N[CH]C=CCCl + [H]", "bond_dissociation_enthalpy_kcal_per_mol": 78.8}
{"bond": "C-H", "radicals_formed": "[N-]=[N+]=NCC=C[CH]Cl + [H]", "bond_dissociation_enthalpy_kcal_per_mol": 84.2}
{"bond": "C-C", "radicals_formed": "[CH2]N=[N+]=[N-] + [CH]=CCCl", "bond_dissociation_enthalpy_kcal_per_mol": 93.1}
{"bond": "C-C", "radicals_formed": "[CH]=CCN=[N+]=[N-] + [CH2]Cl", "bond_dissociation_enthalpy_kcal_per_mol": 99.6}
{"bond": "C-H", "radicals_formed": "[N-]=[N+]=NCC=[C]CCl + [H]", "bond_dissociation_enthalpy_kcal_per_mol": 108.8}
{"bond": "C-H", "radicals_formed": "[N-]=[N+]=NC[C]=CCCl + [H]", "bond_dissociation_enthalpy_kcal_per_mol": 110.0}

## C#CCC(C)c1cncc(SC2CC(C)(C)CC2C)c1C#C

{"bond": "C-C", "radicals_formed": "C#C[CH2] + C#Cc1c([CH]C)cncc1SC1CC(C)(C)CC1C", "bond_dissociation_enthalpy_kcal_per_mol": 65.4}
{"bond": "C-S", "radicals_formed": "C#CCC(C)c1cncc([S])c1C#C + CC1[CH]CC(C)(C)C1", "bond_dissociation_enthalpy_kcal_per_mol": 66.5}
{"bond": "C-C", "radicals_formed": "C#CC[CH]c1cncc(SC2CC(C)(C)CC2C)c1C#C + [CH3]", "bond_dissociation_enthalpy_kcal_per_mol": 78.5}
{"bond": "C-C", "radicals_formed": "C#CCC(C)c1cncc(SC2C[C](C)CC2C)c1C#C + [CH3]", "bond_dissociation_enthalpy_kcal_per_mol": 85.3}
{"bond": "C-C", "radicals_formed": "C#CCC(C)c1cncc(SC2[CH]CC(C)(C)C2)c1C#C + [CH3]", "bond_dissociation_enthalpy_kcal_per_mol": 86.3}
{"bond": "C-S", "radicals_formed": "C#CCC(C)c1cnc[c]c1C#C + CC1CC(C)(C)CC1[S]", "bond_dissociation_enthalpy_kcal_per_mol": 88.7}
{"bond": "C-H", "radicals_formed": "C#C[CH]C(C)c1cncc(SC2CC(C)(C)CC2C)c1C#C + [H]", "bond_dissociation_enthalpy_kcal_per_mol": 89.7}
{"bond": "C-H", "radicals_formed": "C#CC[C](C)c1cncc(SC2CC(C)(C)CC2C)c1C#C + [H]", "bond_dissociation_enthalpy_kcal_per_mol": 91.2}
{"bond": "C-H", "radicals_formed": "C#CCC(C)c1cncc(S[C]2CC(C)(C)CC2C)c1C#C + [H]", "bond_dissociation_enthalpy_kcal_per_mol": 91.3}
{"bond": "C-H", "radicals_formed": "C#CCC(C)c1cncc(SC2CC(C)(C)C[C]2C)c1C#C + [H]", "bond_dissociation_enthalpy_kcal_per_mol": 93.7}
{"bond": "C-H", "radicals_formed": "C#CCC(C)c1cncc(SC2[CH]C(C)(C)CC2C)c1C#C + [H]", "bond_dissociation_enthalpy_kcal_per_mol": 96.4}
{"bond": "C-H", "radicals_formed": "C#CCC(C)c1cncc(SC2CC(C)(C)[CH]C2C)c1C#C + [H]", "bond_dissociation_enthalpy_kcal_per_mol": 97.1}
{"bond": "C-H", "radicals_formed": "C#CCC(C)c1cncc(SC2CC(C)(C)CC2[CH2])c1C#C + [H]", "bond_dissociation_enthalpy_kcal_per_mol": 101.5}
{"bond": "C-H", "radicals_formed": "C#CCC(C)c1cncc(SC2CC([CH2])(C)CC2C)c1C#C + [H]", "bond_dissociation_enthalpy_kcal_per_mol": 101.8}
{"bond": "C-H", "radicals_formed": "C#CCC([CH2])c1cncc(SC2CC(C)(C)CC2C)c1C#C + [H]", "bond_dissociation_enthalpy_kcal_per_mol": 102.5}
{"bond": "C-C", "radicals_formed": "C#CC[CH]C + C#Cc1[c]cncc1SC1CC(C)(C)CC1C", "bond_dissociation_enthalpy_kcal_per_mol": 103.9}
{"bond": "C-H", "radicals_formed": "C#CCC(C)c1[c]ncc(SC2CC(C)(C)CC2C)c1C#C + [H]", "bond_dissociation_enthalpy_kcal_per_mol": 105.9}
{"bond": "C-H", "radicals_formed": "C#CCC(C)c1cn[c]c(SC2CC(C)(C)CC2C)c1C#C + [H]", "bond_dissociation_enthalpy_kcal_per_mol": 106.8}
{"bond": "C-C", "radicals_formed": "[C]#C + C#Cc1c(SC2CC(C)(C)CC2C)cncc1C([CH2])C", "bond_dissociation_enthalpy_kcal_per_mol": 125.4}
{"bond": "C-H", "radicals_formed": "[C]#Cc1c(SC2CC(C)(C)CC2C)cncc1C(C)CC#C + [H]", "bond_dissociation_enthalpy_kcal_per_mol": 129.8}
{"bond": "C-H", "radicals_formed": "[C]#CCC(C)c1cncc(SC2CC(C)(C)CC2C)c1C#C + [H]", "bond_dissociation_enthalpy_kcal_per_mol": 133.3}
{"bond": "C-C", "radicals_formed": "C#CCC(C)c1[c]c(SC2CC(C)(C)CC2C)cnc1 + [C]#C", "bond_dissociation_enthalpy_kcal_per_mol": 137.4}

## N#Cc1ccc(N2C=CCC2)cc1

{"bond": "C-H", "radicals_formed": "N#Cc1ccc(N2C=C[CH]C2)cc1 + [H]", "bond_dissociation_enthalpy_kcal_per_mol": 79.5}
{"bond": "C-N", "radicals_formed": "N#Cc1cc[c]cc1 + C1=C[N]CC1", "bond_dissociation_enthalpy_kcal_per_mol": 84.6}
{"bond": "C-H", "radicals_formed": "N#Cc1ccc(N2[CH]CC=C2)cc1 + [H]", "bond_dissociation_enthalpy_kcal_per_mol": 89.3}
{"bond": "C-H", "radicals_formed": "N#Cc1c[c]c(N2C=CCC2)cc1 + [H]", "bond_dissociation_enthalpy_kcal_per_mol": 112.6}
{"bond": "C-H", "radicals_formed": "N#Cc1ccc(N2C=[C]CC2)cc1 + [H]", "bond_dissociation_enthalpy_kcal_per_mol": 118.2}
{"bond": "C-C", "radicals_formed": "[C]#N + [c]1ccc(N2C=CCC2)cc1", "bond_dissociation_enthalpy_kcal_per_mol": 136.6}

## CC(=O)Oc1ccnc(C=O)c1

{"bond": "C-O", "radicals_formed": "C[C]=O + [O]c1ccnc(C=O)c1", "bond_dissociation_enthalpy_kcal_per_mol": 83.0}
{"bond": "C-H", "radicals_formed": "CC(=O)Oc1ccnc([C]=O)c1 + [H]", "bond_dissociation_enthalpy_kcal_per_mol": 93.7}
{"bond": "C-C", "radicals_formed": "[CH3] + O=[C]Oc1ccnc(C=O)c1", "bond_dissociation_enthalpy_kcal_per_mol": 94.0}
{"bond": "C-C", "radicals_formed": "CC(=O)Oc1c[c]ncc1 + [CH]=O", "bond_dissociation_enthalpy_kcal_per_mol": 94.3}
{"bond": "C-H", "radicals_formed": "[CH2]C(=O)Oc1ccnc(C=O)c1 + [H]", "bond_dissociation_enthalpy_kcal_per_mol": 98.5}
{"bond": "C-O", "radicals_formed": "CC([O])=O + O=Cc1c[c]ccn1", "bond_dissociation_enthalpy_kcal_per_mol": 99.8}
{"bond": "C-H", "radicals_formed": "CC(=O)Oc1c[c]nc(C=O)c1 + [H]", "bond_dissociation_enthalpy_kcal_per_mol": 108.5}
{"bond": "C-H", "radicals_formed": "CC(=O)Oc1[c]cnc(C=O)c1 + [H]", "bond_dissociation_enthalpy_kcal_per_mol": 114.0}
{"bond": "C-H", "radicals_formed": "CC(=O)Oc1[c]c(C=O)ncc1 + [H]", "bond_dissociation_enthalpy_kcal_per_mol": 117.2}

## C#CCC(CCl)N=O

{"bond": "C-N", "radicals_formed": "C#CC[CH]CCl + [N]=O", "bond_dissociation_enthalpy_kcal_per_mol": 38.2}
{"bond": "C-C", "radicals_formed": "C#C[CH2] + O=N[CH]CCl", "bond_dissociation_enthalpy_kcal_per_mol": 49.7}
{"bond": "C-C", "radicals_formed": "C#CC[CH]N=O + [CH2]Cl", "bond_dissociation_enthalpy_kcal_per_mol": 58.4}
{"bond": "C-H", "radicals_formed": "C#CC[C](CCl)N=O + [H]", "bond_dissociation_enthalpy_kcal_per_mol": 69.4}
{"bond": "C-Cl", "radicals_formed": "C#CCC([CH2])N=O + [Cl]", "bond_dissociation_enthalpy_kcal_per_mol": 82.4}
{"bond": "C-H", "radicals_formed": "C#C[CH]C(CCl)N=O + [H]", "bond_dissociation_enthalpy_kcal_per_mol": 89.5}
{"bond": "C-H", "radicals_formed": "C#CCC([CH]Cl)N=O + [H]", "bond_dissociation_enthalpy_kcal_per_mol": 96.6}
{"bond": "C-H", "radicals_formed": "[C]#CCC(CCl)N=O + [H]", "bond_dissociation_enthalpy_kcal_per_mol": 133.5}

## O=S(=O)(CCl)NCBr

{"bond": "C-Br", "radicals_formed": "[CH2]NS(=O)(=O)CCl + [Br]", "bond_dissociation_enthalpy_kcal_per_mol": 66.8}
{"bond": "C-S", "radicals_formed": "O=[S](=O)NCBr + [CH2]Cl", "bond_dissociation_enthalpy_kcal_per_mol": 69.5}
{"bond": "N-S", "radicals_formed": "O=[S](=O)CCl + [NH]CBr", "bond_dissociation_enthalpy_kcal_per_mol": 77.1}
{"bond": "C-Cl", "radicals_formed": "[CH2]S(=O)(=O)NCBr + [Cl]", "bond_dissociation_enthalpy_kcal_per_mol": 81.9}
{"bond": "C-N", "radicals_formed": "[NH]S(=O)(=O)CCl + [CH2]Br", "bond_dissociation_enthalpy_kcal_per_mol": 91.3}
{"bond": "C-H", "radicals_formed": "O=S(=O)([CH]Cl)NCBr + [H]", "bond_dissociation_enthalpy_kcal_per_mol": 97.9}
{"bond": "C-H", "radicals_formed": "O=S(=O)(CCl)N[CH]Br + [H]", "bond_dissociation_enthalpy_kcal_per_mol": 98.7}
{"bond": "N-H", "radicals_formed": "O=S(=O)(CCl)[N]CBr + [H]", "bond_dissociation_enthalpy_kcal_per_mol": 107.3}